**Reaction energies, calculated (isolated molecules, 298.15 K, ±0.6 kcal/mol)**

reaction: type, heat of reaction (kcal/mol), Gibbs energy of reaction (kcal/mol)
- CC(=O)OC(=O)CCN + ClCl (chlorine) ⇌ NCCC(=O)OC(=O)CCl + Cl (hydrogen chloride): chlorination of a saturated carbon, -23.5, -22.5
- CC(=O)OC(=O)CCl + O (water) ⇌ CC(=O)O (acetic acid) + O=C(O)CCl: hydrolysis of the C(=O)-O bond, -9.6, -11.1